Geometry, computed (isolated molecules, Å, at the energy minimum)

17
C5H9NO2
H -3.014 -1.483 2.730
H 2.665 1.337 -1.955
H 0.993 -0.828 -2.509
H 1.445 1.462 0.193
O 0.224 -1.302 -0.646
O 1.495 -0.063 -2.812
C -0.809 0.140 0.911
N -2.582 -0.671 2.337
C -1.636 -0.819 1.377
H -1.571 -1.804 0.932
H -2.606 0.165 2.890
H 0.334 1.685 -1.148
C 0.128 -0.181 -0.158
H 2.713 -0.231 -1.146
C 0.992 0.956 -0.664
H -0.828 1.147 1.309
C 2.056 0.491 -1.640
SMILES: N/C=C/C(=O)CCO